Calculated bond dissociation enthalpy by substituent (gas phase, 298.15 K, ±0.5 kcal/mol):

substituent,molecule,product,bond dissociation enthalpy (kcal/mol)
trimethylsilyl,C[Si](C)(C)C(CBr)C(=O)O,C[Si](C)(C)C([CH]Br)C(=O)O + [H],97.8
isopropyl,CC(C)C(CBr)C(=O)O,CC(C)C([CH]Br)C(=O)O + [H],98.8
H,O=C(O)CCBr,O=C(O)C[CH]Br + [H],99.3
2-oxopropyl,CC(=O)CC(CBr)C(=O)O,CC(=O)CC([CH]Br)C(=O)O + [H],99.4
4-methoxyphenyl,COc1ccc(C(CBr)C(=O)O)cc1,COc1ccc(C([CH]Br)C(=O)O)cc1 + [H],100.0
2-furyl,O=C(O)C(CBr)c1ccco1,O=C(O)C([CH]Br)c1ccco1 + [H],100.4
propynyl,CC#CC(CBr)C(=O)O,CC#CC([CH]Br)C(=O)O + [H],100.8

substituent,molecule,product,bond dissociation enthalpy (kcal/mol)
bromo,CSCC(C)CBr,[CH2]SC + C[CH]CBr,77.8
tert-butyl,CSCC(C)CC(C)(C)C,[CH2]SC + C[CH]CC(C)(C)C,78.8
chloro,CSCC(C)CCl,[CH2]SC + C[CH]CCl,79.4
methylthio,CSCC(C)CSC,[CH2]SC + C[CH]CSC,79.5
trifluoromethyl,CSCC(C)CC(F)(F)F,[CH2]SC + C[CH]CC(F)(F)F,79.5
methylsulfonyl,CSCC(C)CS(C)(=O)=O,[CH2]SC + C[CH]CS(C)(=O)=O,79.7
aminomethyl,CSCC(C)CCN,[CH2]SC + C[CH]CCN,79.8
isopropyl,CSCC(C)CC(C)C,[CH2]SC + C[CH]CC(C)C,79.9
methyl,CCC(C)CSC,C[CH]CC + [CH2]SC,80.0
ethyl,CCCC(C)CSC,C[CH]CCC + [CH2]SC,80.0
mercapto,CSCC(C)CS,[CH2]SC + C[CH]CS,80.1
H,CSCC(C)C,[CH2]SC + C[CH]C,80.3
cyclopropyl,CSCC(C)CC1CC1,[CH2]SC + C[CH]CC1CC1,80.6
dimethylamino,CSCC(C)CN(C)C,[CH2]SC + C[CH]CN(C)C,80.6
vinyl,C=CCC(C)CSC,C=CC[CH]C + [CH2]SC,81.0
hydroxymethyl,CSCC(C)CCO,[CH2]SC + C[CH]CCO,81.1
amino,CSCC(C)CN,[CH2]SC + C[CH]CN,81.1
nitro,CSCC(C)C[N+](=O)[O-],[CH2]SC + C[CH]C[N+](=O)[O-],81.1
fluoro,CSCC(C)CF,[CH2]SC + C[CH]CF,81.1
formyl,CSCC(C)CC=O,[CH2]SC + C[CH]CC=O,81.1
acetoxy,CSCC(C)COC(C)=O,[CH2]SC + C[CH]COC(C)=O,81.2
phenyl,CSCC(C)Cc1ccccc1,[CH2]SC + C[CH]Cc1ccccc1,81.3
methoxycarbonyl,COC(=O)CC(C)CSC,C[CH]CC(=O)OC + [CH2]SC,81.4
benzyl,CSCC(C)CCc1ccccc1,[CH2]SC + C[CH]CCc1ccccc1,81.4
carboxy,CSCC(C)CC(=O)O,[CH2]SC + C[CH]CC(=O)O,81.4
methoxy,COCC(C)CSC,C[CH]COC + [CH2]SC,81.7
carbamoyl,CSCC(C)CC(N)=O,[CH2]SC + C[CH]CC(N)=O,81.8
ethynyl,C#CCC(C)CSC,C#CC[CH]C + [CH2]SC,82.0
acetamido,CSCC(C)CNC(C)=O,[CH2]SC + C[CH]CNC(C)=O,82.1
hydroxy,CSCC(C)CO,[CH2]SC + C[CH]CO,82.2
acetyl,CSCC(C)CC(C)=O,[CH2]SC + C[CH]CC(C)=O,82.4
cyano,CSCC(C)CC#N,[CH2]SC + C[CH]CC#N,82.5

substituent,molecule,product,bond dissociation enthalpy (kcal/mol)
methylsulfinyl,CS(=O)CCN,CS(=O)C[CH]N + [H],88.0
nitro,NCC[N+](=O)[O-],N[CH]C[N+](=O)[O-] + [H],89.5
chloro,NCCCl,N[CH]CCl + [H],89.6
methylthio,CSCCN,CSC[CH]N + [H],90.1
oxiranyl,NCCC1CO1,N[CH]CC1CO1 + [H],90.5
mercapto,NCCS,N[CH]CS + [H],90.7
tert-butyl,CC(C)(C)CCN,CC(C)(C)C[CH]N + [H],91.0
silyl,NCC[SiH3],N[CH]C[SiH3] + [H],91.1
H,CCN (ethylamine),C[CH]N + [H],91.7
propargyl,C#CCCCN,C#CCC[CH]N + [H],91.9
cyclobutyl,NCCC1CCC1,N[CH]CC1CCC1 + [H],91.9
allyl,C=CCCCN,C=CCC[CH]N + [H],92.0
4-methoxyphenyl,COc1ccc(CCN)cc1,COc1ccc(C[CH]N)cc1 + [H],92.0
4-aminophenyl,NCCc1ccc(N)cc1,N[CH]Cc1ccc(N)cc1 + [H],92.0
4-chlorophenyl,NCCc1ccc(Cl)cc1,N[CH]Cc1ccc(Cl)cc1 + [H],92.0
4-cyanophenyl,N#Cc1ccc(CCN)cc1,N#Cc1ccc(C[CH]N)cc1 + [H],92.0
benzyl,NCCCc1ccccc1,N[CH]CCc1ccccc1 + [H],92.0
4-nitrophenyl,NCCc1ccc([N+](=O)[O-])cc1,N[CH]Cc1ccc([N+](=O)[O-])cc1 + [H],92.0
4-methylphenyl,Cc1ccc(CCN)cc1,Cc1ccc(C[CH]N)cc1 + [H],92.0
4-pyridyl,NCCc1ccncc1,N[CH]Cc1ccncc1 + [H],92.1
phenoxy,NCCOc1ccccc1,N[CH]COc1ccccc1 + [H],92.1
aminomethyl,NCCCN,N[CH]CCN + [H],92.3
carbamoyl,NCCC(N)=O,N[CH]CC(N)=O + [H],92.4
propynyl,CC#CCCN,CC#CC[CH]N + [H],92.6
2-hydroxyethyl,NCCCCO,N[CH]CCCO + [H],93.5